# Conformers of NC(=O)[C@@H]1CNCN1C(F)(F)F, calculated (gas phase, atoms numbered as in the SMILES, hydrogens last, machine-learned potential, ±0.4 kJ/mol)

| conformer | shape | relative energy (kJ/mol) |
| --- | --- | --- |
| 1 | H13-N1-C2-O3 -8°; N1-C2-C4-C5 117°; C7-N8-C9-F10 -53° | 0.0 |
| 2 | H13-N1-C2-O3 -5°; N1-C2-C4-C5 113°; C7-N8-C9-F10 178° | 1.0 |
| 3 | H13-N1-C2-O3 166°; N1-C2-C4-C5 177°; C7-N8-C9-F10 -173° | 5.0 |
| 4 | H13-N1-C2-O3 174°; N1-C2-C4-C5 124°; C7-N8-C9-F10 -53° | 11.1 |
| 5 | H13-N1-C2-O3 -7°; N1-C2-C4-C5 110°; C7-N8-C9-F10 179° | 13.2 |